# Enthalpies of homolysis (computed, gas phase, 298.15 K, some bonds left out, from a machine-learned potential, ±0.5 kcal/mol)

## CC(=O)C(=O)C[N+](=O)[O-]

| bond | radicals formed | enthalpy of homolysis (kcal/mol) |
| --- | --- | --- |
| C-N | [CH2]C(=O)C(C)=O + O=[N+][O-] | 49.2 |
| C-C | C[C]=O (acetyl radical) + O=[C]C[N+](=O)[O-] | 74.7 |
| C-C | CC(=O)[C]=O + [CH2][N+](=O)[O-] | 79.5 |
| C-C | [CH3] (methyl radical) + O=[C]C(=O)C[N+](=O)[O-] | 84.7 |
| C-H | [CH2]C(=O)C(=O)C[N+](=O)[O-] + [H] (hydrogen atom) | 95.4 |
| C-H | CC(=O)C(=O)[CH][N+](=O)[O-] + [H] (hydrogen atom) | 97.2 |

## C=CCCCCCCN

| bond | radicals formed | enthalpy of homolysis (kcal/mol) |
| --- | --- | --- |
| C-C | [CH2]C=C (allyl radical) + [CH2]CCCCN | 74.4 |
| C-C | [CH2]CCCCC=C + [CH2]N | 81.6 |
| C-H | C=C[CH]CCCCCN + [H] (hydrogen atom) | 85.2 |
| C-N | [CH2]CCCCCC=C + [NH2] (amino radical) | 85.2 |
| C-C | [CH2]CCC=C + [CH2]CCN | 88.6 |
| C-C | [CH2]CCCC=C + [CH2]CN | 88.8 |
| C-C | [CH2]CC=C + [CH2]CCCN | 89.0 |
| C-H | C=CCCCCC[CH]N + [H] (hydrogen atom) | 92.1 |
| C-H | C=CCCC[CH]CCN + [H] (hydrogen atom) | 98.4 |
| C-H | C=CCC[CH]CCCN + [H] (hydrogen atom) | 98.8 |
| C-H | C=CCCCC[CH]CN + [H] (hydrogen atom) | 99.2 |
| C-H | C=CC[CH]CCCCN + [H] (hydrogen atom) | 99.2 |
| N-H | C=CCCCCCC[NH] + [H] (hydrogen atom) | 99.4 |
| C-C | [CH]=C (vinyl radical) + [CH2]CCCCCN | 100.4 |
| C-H | C=[C]CCCCCCN + [H] (hydrogen atom) | 107.7 |
| C-H | [CH]=CCCCCCCN + [H] (hydrogen atom) | 110.9 |

## CON1CCOC(OC(C)=O)C1

| bond | radicals formed | enthalpy of homolysis (kcal/mol) |
| --- | --- | --- |
| C-O | [CH3] (methyl radical) + CC(=O)OC1CN([O])CCO1 | 55.1 |
| N-O | C[O] (methoxy radical) + CC(=O)OC1C[N]CCO1 | 55.2 |
| C-O | CON1C[CH]OCC1 + CC([O])=O | 90.6 |
| C-C | CON1CCOC(O[C]=O)C1 + [CH3] (methyl radical) | 93.4 |
| C-H | CON1[CH]C(OC(C)=O)OCC1 + [H] (hydrogen atom) | 94.9 |
| C-O | CON1CCOC([O])C1 + C[C]=O (acetyl radical) | 95.1 |
| C-H | CON1[CH]COC(OC(C)=O)C1 + [H] (hydrogen atom) | 96.2 |
| C-H | [CH2]ON1CCOC(OC(C)=O)C1 + [H] (hydrogen atom) | 96.9 |
| C-H | CON1C[CH]OC(OC(C)=O)C1 + [H] (hydrogen atom) | 98.3 |
| C-H | [CH2]C(=O)OC1CN(OC)CCO1 + [H] (hydrogen atom) | 98.6 |
| C-H | CON1CCO[C](OC(C)=O)C1 + [H] (hydrogen atom) | 99.2 |

## N#Cc1cscc1O

| bond | radicals formed | enthalpy of homolysis (kcal/mol) |
| --- | --- | --- |
| O-H | N#Cc1cscc1[O] + [H] (hydrogen atom) | 84.4 |
| C-O | N#Cc1[c]csc1 + [OH] (hydroxyl radical) | 112.0 |
| C-H | N#Cc1[c]scc1O + [H] (hydrogen atom) | 119.5 |
| C-H | N#Cc1cs[c]c1O + [H] (hydrogen atom) | 119.5 |
| C-C | [C]#N + Oc1[c]csc1 | 135.9 |

## ONc1ccccc1Cl

| bond | radicals formed | enthalpy of homolysis (kcal/mol) |
| --- | --- | --- |
| N-O | [OH] (hydroxyl radical) + [NH]c1ccccc1Cl | 49.9 |
| O-H | [O]Nc1ccccc1Cl + [H] (hydrogen atom) | 72.1 |
| N-H | O[N]c1ccccc1Cl + [H] (hydrogen atom) | 76.6 |
| C-N | [NH]O + Clc1[c]cccc1 | 86.5 |
| C-Cl | ONc1[c]cccc1 + [Cl] (chlorine atom) | 98.0 |
| C-H | ONc1c[c]ccc1Cl + [H] (hydrogen atom) | 113.1 |
| C-H | ONc1cc[c]cc1Cl + [H] (hydrogen atom) | 113.8 |
| C-H | ONc1[c]cccc1Cl + [H] (hydrogen atom) | 114.2 |
| C-H | ONc1ccc[c]c1Cl + [H] (hydrogen atom) | 114.3 |

## C[Si](C)(C)OC=C[SiH3]

| bond | radicals formed | enthalpy of homolysis (kcal/mol) |
| --- | --- | --- |
| Si-H | C[Si](C)(C)OC=C[SiH2] + [H] (hydrogen atom) | 90.2 |
| C-Si | [CH3] (methyl radical) + C[Si](C)OC=C[SiH3] | 94.1 |
| C-Si | [CH]=CO[Si](C)(C)C + [SiH3] | 100.7 |
| O-Si | C[Si](C)C + [O]C=C[SiH3] | 100.7 |
| C-H | [CH2][Si](C)(C)OC=C[SiH3] + [H] (hydrogen atom) | 101.4 |
| C-H | C[Si](C)(C)O[C]=C[SiH3] + [H] (hydrogen atom) | 104.6 |
| C-H | C[Si](C)(C)OC=[C][SiH3] + [H] (hydrogen atom) | 105.2 |
| C-O | C[Si](C)(C)[O] + [CH]=C[SiH3] | 110.2 |

## CN(C)C1CN(CO)CCO1

| bond | radicals formed | enthalpy of homolysis (kcal/mol) |
| --- | --- | --- |
| C-N | [CH3] (methyl radical) + C[N]C1CN(CO)CCO1 | 79.3 |
| C-N | C[N]C + OCN1C[CH]OCC1 | 81.4 |
| C-N | CN(C)C1C[N]CCO1 + [CH2]O | 81.8 |
| C-O | [CH2]N1CCOC(N(C)C)C1 + [OH] (hydroxyl radical) | 90.6 |
| C-H | CN(C)C1CN(CO)[CH]CO1 + [H] (hydrogen atom) | 92.5 |
| C-H | CN(C)C1[CH]N(CO)CCO1 + [H] (hydrogen atom) | 92.9 |
| C-H | CN(C)[C]1CN(CO)CCO1 + [H] (hydrogen atom) | 94.0 |
| C-H | [CH2]N(C)C1CN(CO)CCO1 + [H] (hydrogen atom) | 94.6 |
| C-H | CN(C)C1CN([CH]O)CCO1 + [H] (hydrogen atom) | 95.5 |
| C-H | CN(C)C1CN(CO)C[CH]O1 + [H] (hydrogen atom) | 96.9 |
| O-H | CN(C)C1CN(C[O])CCO1 + [H] (hydrogen atom) | 104.8 |

## NCOC(=O)C(O)C1CC1

| bond | radicals formed | enthalpy of homolysis (kcal/mol) |
| --- | --- | --- |
| C-H | NCOC(=O)[C](O)C1CC1 + [H] (hydrogen atom) | 80.8 |
| C-C | NCOC(=O)[CH]O + [CH]1CC1 | 85.3 |
| C-O | NCOC(=O)[CH]C1CC1 + [OH] (hydroxyl radical) | 87.3 |
| C-C | NCO[C]=O + O[CH]C1CC1 | 88.2 |
| C-N | [NH2] (amino radical) + [CH2]OC(=O)C(O)C1CC1 | 91.3 |
| C-H | N[CH]OC(=O)C(O)C1CC1 + [H] (hydrogen atom) | 97.3 |
| C-O | NC[O] + O=[C]C(O)C1CC1 | 101.4 |
| N-H | [NH]COC(=O)C(O)C1CC1 + [H] (hydrogen atom) | 103.8 |
| C-H | NCOC(=O)C(O)[C]1CC1 + [H] (hydrogen atom) | 108.3 |
| C-H | NCOC(=O)C(O)C1[CH]C1 + [H] (hydrogen atom) | 109.2 |
| O-H | NCOC(=O)C([O])C1CC1 + [H] (hydrogen atom) | 110.6 |